**Electron affinities of radicals, computed (gas phase, 298.15 K, machine-learned potential, ±0.5 kcal/mol)**

{"radical": "NC(=O)[C]1CCN(c2ccccc2)C(=O)C1", "anion": "NC(=O)[C-]1CCN(c2ccccc2)C(=O)C1", "electron_affinity_kcal_per_mol": 41.4}
{"radical": "NC(=O)C1[CH]C(=O)N(c2ccccc2)CC1", "anion": "NC(=O)C1[CH-]C(=O)N(c2ccccc2)CC1", "electron_affinity_kcal_per_mol": 50.3}
{"radical": "CC(=O)CC=CC(=O)[CH]C(C)C", "anion": "CC(=O)CC=CC(=O)[CH-]C(C)C", "electron_affinity_kcal_per_mol": 52.7}
{"radical": "[CH2]C(=O)CC=CC(=O)CC(C)C", "anion": "[CH2-]C(=O)CC=CC(=O)CC(C)C", "electron_affinity_kcal_per_mol": 53.4}
{"radical": "CC(=O)[CH]C=CC(=O)CC(C)C", "anion": "CC(=O)[CH-]C=CC(=O)CC(C)C", "electron_affinity_kcal_per_mol": 60.4}
{"radical": "[NH]C(=O)C1CCN(c2ccccc2)C(=O)C1", "anion": "[NH-]C(=O)C1CCN(c2ccccc2)C(=O)C1", "electron_affinity_kcal_per_mol": 76.4}
{"radical": "[NH]S(=O)(=O)c1cnoc1", "anion": "[NH-]S(=O)(=O)c1cnoc1", "electron_affinity_kcal_per_mol": 86.2}